## Conformers, computed (gas phase, atoms numbered as in the SMILES, hydrogens last, from a machine-learned potential, ±0.4 kJ/mol)

### O=C(/C=C(\O)C(=O)O)Cc1ccc(Cl)cc1

conformer,shape,energy above the lowest (kJ/mol)
1,O1-C2-C3-C4 1°; C3-C4-O5-H18 0°; C3-C4-C6-O7 1°; C4-C6-O8-H19 0°; O1-C2-C9-C10 105°; hydrogen bond O5-H···O1 1.65 Å,0.00
2,O1-C2-C3-C4 0°; C3-C4-O5-H18 0°; C3-C4-C6-O7 1°; C4-C6-O8-H19 0°; O1-C2-C9-C10 -109°; hydrogen bond O5-H···O1 1.66 Å,0.01
3,O1-C2-C3-C4 -1°; C3-C4-O5-H18 0°; C3-C4-C6-O7 1°; C4-C6-O8-H19 0°; O1-C2-C9-C10 -109°; hydrogen bond O5-H···O1 1.65 Å,0.12
4,O1-C2-C3-C4 0°; C3-C4-O5-H18 0°; C3-C4-C6-O7 1°; C4-C6-O8-H19 0°; O1-C2-C9-C10 -6°; hydrogen bond O5-H···O1 1.65 Å,3.50

### OCOB(O)c1ncsc1B(O)O

conformer,shape,energy above the lowest (kJ/mol)
1,H14-O1-C2-O3 -67°; O1-C2-O3-B4 -92°; C2-O3-B4-O5 178°; O3-B4-O5-H17 177°; O3-B4-C6-N7 -100°; hydrogen bond O12-H···O1 1.82 Å,0.00
2,H14-O1-C2-O3 76°; O1-C2-O3-B4 -81°; C2-O3-B4-O5 -175°; O3-B4-O5-H17 175°; O3-B4-C6-N7 24°; hydrogen bond O1-H···N7 1.95 Å; hydrogen bond O5-H···O12 1.84 Å,1.90
3,H14-O1-C2-O3 -62°; O1-C2-O3-B4 -79°; C2-O3-B4-O5 177°; O3-B4-O5-H17 -2°; O3-B4-C6-N7 -65°,22.95
4,H14-O1-C2-O3 57°; O1-C2-O3-B4 99°; C2-O3-B4-O5 -166°; O3-B4-O5-H17 174°; O3-B4-C6-N7 -133°,26.66
5,H14-O1-C2-O3 64°; O1-C2-O3-B4 58°; C2-O3-B4-O5 -11°; O3-B4-O5-H17 -13°; O3-B4-C6-N7 -52°; hydrogen bond O5-H···O1 2.06 Å,26.69

### Nc1cc(C(F)F)cc2c1[C@H](S)O[C@H](O)C2

conformer,shape,energy above the lowest (kJ/mol)
1,H17-N1-C2-C3 -142°; C3-C4-C5-F6 -152°; C10-C11-S12-H23 -41°; O13-C14-O15-H25 52°,0.00
2,H17-N1-C2-C3 -142°; C3-C4-C5-F6 -149°; C10-C11-S12-H23 153°; O13-C14-O15-H25 47°,2.62
3,H17-N1-C2-C3 -14°; C3-C4-C5-F6 -149°; C10-C11-S12-H23 -179°; O13-C14-O15-H25 -50°,8.55
4,H17-N1-C2-C3 -13°; C3-C4-C5-F6 22°; C10-C11-S12-H23 -47°; O13-C14-O15-H25 57°,13.05
5,H17-N1-C2-C3 -142°; C3-C4-C5-F6 -23°; C10-C11-S12-H23 -45°; O13-C14-O15-H25 -54°,15.25

### CO/C=C/C(=O)OCCC(C)=O

conformer,shape,energy above the lowest (kJ/mol)
1,C1-O2-C3-C4 0°; C3-C4-C5-O6 -1°; C4-C5-O7-C8 -180°; C5-O7-C8-C9 -80°; O7-C8-C9-C10 -68°,0.00
2,C1-O2-C3-C4 0°; C3-C4-C5-O6 2°; C4-C5-O7-C8 178°; C5-O7-C8-C9 -80°; O7-C8-C9-C10 -59°,1.06
3,C1-O2-C3-C4 0°; C3-C4-C5-O6 -180°; C4-C5-O7-C8 -179°; C5-O7-C8-C9 -79°; O7-C8-C9-C10 -175°,1.72
4,C1-O2-C3-C4 -1°; C3-C4-C5-O6 0°; C4-C5-O7-C8 177°; C5-O7-C8-C9 -179°; O7-C8-C9-C10 70°,1.81
5,C1-O2-C3-C4 0°; C3-C4-C5-O6 -178°; C4-C5-O7-C8 -177°; C5-O7-C8-C9 178°; O7-C8-C9-C10 -70°,4.13